Tautomers, calculated (isolated molecules, 298.15 K, ±0.7 kcal/mol)

tautomer A,tautomer B,ΔH (A to B) (kcal/mol),ΔG (A to B) (kcal/mol)
C=CC1(C(=O)CS)CCCCC(N(C)C)C1,C=CC1(C(O)=CS)CCCCC(N(C)C)C1,6.6,6.8
C=CC1(C(=O)CS)CCCCC(N(C)C)C1,C=CC1(C(O)C=S)CCCCC(N(C)C)C1,11.5,12.2
C=CC1(C(C)(C)C)CCCCC1C(=O)OC,C=CC1(C(C)(C)C)CCCCC1=C(O)OC,28.4,28.2
C=CC1(C(C)CS(=O)(=O)Nc2ncon2)CCNC1,C=CC1(C(C)CS(=O)(=O)N=c2nco[nH]2)CCNC1,14.0,14.4